Bond strengths, calculated (isolated molecules, 298.15 K, from a machine-learned potential, ±0.5 kcal/mol):

CC(=O)NCSCCl:

bond	radicals formed	bond dissociation enthalpy (kcal/mol)
N-H	CC(=O)[N]CSCCl + hydrogen atom ([H])	108.0
C-H	[CH2]C(=O)NCSCCl + hydrogen atom ([H])	98.6
C-N	acetyl radical (C[C]=O) + [NH]CSCCl	97.4
C-H	CC(=O)NCS[CH]Cl + hydrogen atom ([H])	93.1
C-H	CC(=O)N[CH]SCCl + hydrogen atom ([H])	91.0
C-N	CC([NH])=O + [CH2]SCCl	90.4
C-C	methyl radical ([CH3]) + O=[C]NCSCCl	90.3
C-Cl	[CH2]SCNC(C)=O + chlorine atom ([Cl])	76.7
C-S	CC(=O)NC[S] + [CH2]Cl	73.0
C-S	[CH2]NC(C)=O + [S]CCl	69.9

CC1CC(Br)OC1=O:

bond	radicals formed	bond dissociation enthalpy (kcal/mol)
C-H	[CH2]C1CC(Br)OC1=O + hydrogen atom ([H])	102.5
C-H	CC1C[C](Br)OC1=O + hydrogen atom ([H])	98.3
C-H	CC1[CH]C(Br)OC1=O + hydrogen atom ([H])	98.0
C-H	C[C]1CC(Br)OC1=O + hydrogen atom ([H])	91.3
C-C	methyl radical ([CH3]) + O=C1[CH]CC(Br)O1	86.2
C-Br	CC1C[CH]OC1=O + bromine atom ([Br])	69.0